Conformers of C#C[C@H](N)C(=O)NCC(N)=O (calculated, isolated molecules, atoms numbered as in the SMILES, hydrogens last, ±0.004 eV):

| conformer | shape | relative energy (eV) |
| --- | --- | --- |
| 1 | C2-C3-N4-H14 77°; C2-C3-C5-O6 -40°; C3-C5-N7-C8 175°; C5-N7-C8-C9 83°; N7-C8-C9-N10 -66°; hydrogen bond N7-H···N4 2.13 Å; hydrogen bond N10-H···O6 2.02 Å | 0.000 |
| 2 | C2-C3-N4-H14 -37°; C2-C3-C5-O6 -43°; C3-C5-N7-C8 178°; C5-N7-C8-C9 -81°; N7-C8-C9-N10 65°; hydrogen bond N10-H···O6 2.02 Å | 0.003 |
| 3 | C2-C3-N4-H14 35°; C2-C3-C5-O6 -77°; C3-C5-N7-C8 -178°; C5-N7-C8-C9 81°; N7-C8-C9-N10 -65°; hydrogen bond N10-H···O6 2.03 Å | 0.007 |
| 4 | C2-C3-N4-H14 37°; C2-C3-C5-O6 -80°; C3-C5-N7-C8 -175°; C5-N7-C8-C9 -83°; N7-C8-C9-N10 63°; hydrogen bond N10-H···O6 2.02 Å | 0.009 |